## Conformers of NS(=O)(=O)C1(C=O)CCC1, calculated (gas phase, atoms numbered as in the SMILES, hydrogens last, ±0.004 eV)

| conformer | shape | energy above the lowest (eV) |
| --- | --- | --- |
| 1 | H11-N1-S2-O3 -126°; N1-S2-C5-C6 -64°; S2-C5-C6-O7 136° | 0.000 |
| 2 | H11-N1-S2-O3 2°; N1-S2-C5-C6 -63°; S2-C5-C6-O7 135° | 0.016 |
| 3 | H11-N1-S2-O3 51°; N1-S2-C5-C6 68°; S2-C5-C6-O7 -97° | 0.017 |
| 4 | H11-N1-S2-O3 3°; N1-S2-C5-C6 -180°; S2-C5-C6-O7 180° | 0.085 |